# Heats of reaction (computed, isolated molecules, 298.15 K, ±3 kJ/mol)

reaction	type	ΔH (kJ/mol)	ΔG (kJ/mol)
CN(CS)C(=O)CC#N + ClCl -> CN(C(=O)CC#N)C(S)Cl + Cl	chlorination of a saturated carbon	-107.2	-103.7
CN(CS)C(=O)CC#N + ClCl -> N#CCC(=O)N(CS)CCl + Cl	chlorination of a saturated carbon	-119.9	-114.5